Proton affinities (computed, gas phase, 298.15 K, ±2 kJ/mol)

CSc1conc1C

{"ion_formed": "CSc1co[nH+]c1C", "atom": "N", "proton_affinity_kj_per_mol": 878}
{"ion_formed": "C[SH+]c1conc1C", "atom": "S", "proton_affinity_kj_per_mol": 794}

CSc1conn1

{"ion_formed": "CSc1con[nH+]1", "atom": "N", "proton_affinity_kj_per_mol": 815}
{"ion_formed": "CSc1co[nH+]n1", "atom": "N", "proton_affinity_kj_per_mol": 785}
{"ion_formed": "C[SH+]c1conn1", "atom": "S", "proton_affinity_kj_per_mol": 776}

CSc1n[nH]c(C=O)n1

{"ion_formed": "CSc1n[nH]c(C=O)[nH+]1", "atom": "N", "proton_affinity_kj_per_mol": 878}
{"ion_formed": "CSc1nc(C=O)[nH][nH+]1", "atom": "N", "proton_affinity_kj_per_mol": 853}
{"ion_formed": "CSc1n[nH]c(C=[OH+])n1", "atom": "O", "proton_affinity_kj_per_mol": 797}
{"ion_formed": "C[SH+]c1n[nH]c(C=O)n1", "atom": "S", "proton_affinity_kj_per_mol": 795}

CSc1nc(C#N)n(C(O)(B(O)O)n2nnc(Cl)n2)n1

{"ion_formed": "CSc1nn(C(O)(B(O)O)n2nnc(Cl)n2)c(C#N)[nH+]1", "atom": "N", "proton_affinity_kj_per_mol": 856}
{"ion_formed": "CSc1nc(C#N)n(C(O)(B(O)O)n2n[nH+]c(Cl)n2)n1", "atom": "N", "proton_affinity_kj_per_mol": 856}
{"ion_formed": "CSc1nc(C#N)n(C(O)(B(O)O)n2nnc(Cl)n2)[nH+]1", "atom": "N", "proton_affinity_kj_per_mol": 832}
{"ion_formed": "CSc1nc(C#N)n(C(O)(B(O)O)n2nnc(Cl)[nH+]2)n1", "atom": "N", "proton_affinity_kj_per_mol": 816}
{"ion_formed": "CSc1nc(C#[NH+])n(C(O)(B(O)O)n2nnc(Cl)n2)n1", "atom": "N", "proton_affinity_kj_per_mol": 800}
{"ion_formed": "CSc1nc(C#N)n(C(O)(B(O)O)n2nc(Cl)n[nH+]2)n1", "atom": "N", "proton_affinity_kj_per_mol": 797}
{"ion_formed": "C[SH+]c1nc(C#N)n(C(O)(B(O)O)n2nnc(Cl)n2)n1", "atom": "S", "proton_affinity_kj_per_mol": 784}
{"ion_formed": "CSc1nc(C#N)n(C([OH2+])(B(O)O)n2nnc(Cl)n2)n1", "atom": "O", "proton_affinity_kj_per_mol": 748}

CSc1nc(C(=O)O)nnc1C(=O)O

{"ion_formed": "CSc1nc(C(=O)O)[nH+]nc1C(=O)O", "atom": "N", "proton_affinity_kj_per_mol": 902}
{"ion_formed": "CSc1nc(C(=O)O)n[nH+]c1C(=O)O", "atom": "N", "proton_affinity_kj_per_mol": 867}
{"ion_formed": "CSc1[nH+]c(C(=O)O)nnc1C(=O)O", "atom": "N", "proton_affinity_kj_per_mol": 850}
{"ion_formed": "CSc1nc(C(O)=[OH+])nnc1C(=O)O", "atom": "O", "proton_affinity_kj_per_mol": 815}
{"ion_formed": "CSc1nc(C(=O)O)nnc1C(O)=[OH+]", "atom": "O", "proton_affinity_kj_per_mol": 808}
{"ion_formed": "C[SH+]c1nc(C(=O)O)nnc1C(=O)O", "atom": "S", "proton_affinity_kj_per_mol": 760}

CSc1nc(C)ncc1C(=O)O

{"ion_formed": "CSc1nc(C)[nH+]cc1C(=O)O", "atom": "N", "proton_affinity_kj_per_mol": 931}
{"ion_formed": "CSc1[nH+]c(C)ncc1C(=O)O", "atom": "N", "proton_affinity_kj_per_mol": 908}
{"ion_formed": "CSc1nc(C)ncc1C(O)=[OH+]", "atom": "O", "proton_affinity_kj_per_mol": 836}
{"ion_formed": "C[SH+]c1nc(C)ncc1C(=O)O", "atom": "S", "proton_affinity_kj_per_mol": 822}